Computed conformers (isolated molecules, atoms numbered as in the SMILES, hydrogens last, ±0.4 kJ/mol)

**C=C(C)COCC(C)(C)C**

conformer: shape | energy above the lowest (kJ/mol)
1: C1-C2-C4-O5 -129°; C2-C4-O5-C6 69°; C4-O5-C6-C7 -180°; O5-C6-C7-C8 -60° | 0.00
2: C1-C2-C4-O5 -124°; C2-C4-O5-C6 -178°; C4-O5-C6-C7 -179°; O5-C6-C7-C8 -61° | 2.37
3: C1-C2-C4-O5 0°; C2-C4-O5-C6 180°; C4-O5-C6-C7 180°; O5-C6-C7-C8 60° | 2.53
4: C1-C2-C4-O5 -9°; C2-C4-O5-C6 -83°; C4-O5-C6-C7 176°; O5-C6-C7-C8 58° | 3.43

**COC(=O)c1csc(C(F)(F)F)n1**

1: C1-O2-C3-O4 0°; O2-C3-C5-C6 180°; S7-C8-C9-F10 59° | 0.00
2: C1-O2-C3-O4 0°; O2-C3-C5-C6 0°; S7-C8-C9-F10 112° | 0.96

**COC[C@H](Br)CSC**

1: C1-O2-C3-C4 -175°; O2-C3-C4-Br5 69°; C3-C4-C6-S7 -64°; C4-C6-S7-C8 94° | 0.00
2: C1-O2-C3-C4 -179°; O2-C3-C4-Br5 69°; C3-C4-C6-S7 -65°; C4-C6-S7-C8 -76° | 0.45
3: C1-O2-C3-C4 -178°; O2-C3-C4-Br5 -177°; C3-C4-C6-S7 53°; C4-C6-S7-C8 98° | 2.04
4: C1-O2-C3-C4 180°; O2-C3-C4-Br5 -175°; C3-C4-C6-S7 -172°; C4-C6-S7-C8 72° | 3.67
5: C1-O2-C3-C4 178°; O2-C3-C4-Br5 -175°; C3-C4-C6-S7 -169°; C4-C6-S7-C8 -95° | 4.26

**CP(C)/C(O)=C/C(=O)CC1CC1**

1: C1-P2-C4-O5 49°; P2-C4-O5-H19 179°; C4-C6-C7-O8 0°; C6-C7-C9-C10 72°; C7-C9-C10-C11 147°; hydrogen bond O5-H···O8 1.66 Å | 0.00
2: C1-P2-C4-O5 50°; P2-C4-O5-H19 180°; C4-C6-C7-O8 0°; C6-C7-C9-C10 171°; C7-C9-C10-C11 -157°; hydrogen bond O5-H···O8 1.67 Å | 0.15
3: C1-P2-C4-O5 51°; P2-C4-O5-H19 -180°; C4-C6-C7-O8 0°; C6-C7-C9-C10 77°; C7-C9-C10-C11 -159°; hydrogen bond O5-H···O8 1.66 Å | 0.58
4: C1-P2-C4-O5 52°; P2-C4-O5-H19 -180°; C4-C6-C7-O8 0°; C6-C7-C9-C10 -132°; C7-C9-C10-C11 85°; hydrogen bond O5-H···O8 1.65 Å | 1.56

**O[C@H](F)[C@H](O)Cc1ccco1**

1: H12-O1-C2-F3 79°; O1-C2-C4-O5 52°; C2-C4-O5-H15 72°; C2-C4-C6-C7 -175°; C4-C6-C7-C8 -115°; hydrogen bond O1-H···O5 2.20 Å | 0.00
2: H12-O1-C2-F3 79°; O1-C2-C4-O5 47°; C2-C4-O5-H15 -163°; C2-C4-C6-C7 -177°; C4-C6-C7-C8 116°; hydrogen bond O1-H···O5 2.08 Å | 1.06
3: H12-O1-C2-F3 72°; O1-C2-C4-O5 -175°; C2-C4-O5-H15 -53°; C2-C4-C6-C7 -77°; C4-C6-C7-C8 -95° | 5.56
4: H12-O1-C2-F3 142°; O1-C2-C4-O5 -50°; C2-C4-O5-H15 -169°; C2-C4-C6-C7 -174°; C4-C6-C7-C8 116°; hydrogen bond O1-H···O5 2.09 Å | 9.81

**CP(C)c1c2c(cc3cnccc13)CCCCC2**

conformer: shape; energy above the lowest (kJ/mol)
1: C1-P2-C4-C5 125°; 0.00
2: C1-P2-C4-C5 62°; 0.85
3: C1-P2-C4-C5 -112°; 8.38
4: C1-P2-C4-C5 30°; 13.74